Electron affinities of radicals, calculated (isolated molecules, 298.15 K, machine-learned potential, ±3 kJ/mol):

radical: anion, electron affinity (kJ/mol)
CC(C)(C)[CH]C(=O)c1cccc(S(C)(=O)=O)c1: CC(C)(C)[CH-]C(=O)c1cccc(S(C)(=O)=O)c1, 239.2
[CH2]S(=O)(=O)c1cccc(C(=O)CC(C)(C)C)c1: [CH2-]S(=O)(=O)c1cccc(C(=O)CC(C)(C)C)c1, 251.9
CC(C)(C)[CH]C(=O)c1cccc(S)c1: CC(C)(C)[CH-]C(=O)c1cccc(S)c1, 217.6
CC(C)(C)CC(=O)c1cccc([S])c1: CC(C)(C)CC(=O)c1cccc([S-])c1, 257.1
CC(C)(C)[CH]C(=O)c1cccc([N+](=O)[O-])c1: CC(C)(C)[CH-]C(=O)c1cccc([N+](=O)[O-])c1, 244.4